# Conformers (computed, isolated molecules, atoms numbered as in the SMILES, hydrogens last, from a machine-learned potential, ±0.4 kJ/mol)

## Cc1ccc(/C=N/OC(=O)CCF)cc1

{"conformer": "1", "shape": "C4-C5-C6-N7 180°; C6-N7-O8-C9 -180°; N7-O8-C9-O10 180°; O8-C9-C11-C12 -180°; C9-C11-C12-F13 -180°", "energy_above_the_lowest_kj_per_mol": 0.00}
{"conformer": "2", "shape": "C4-C5-C6-N7 179°; C6-N7-O8-C9 -180°; N7-O8-C9-O10 0°; O8-C9-C11-C12 -179°; C9-C11-C12-F13 -180°", "energy_above_the_lowest_kj_per_mol": 0.85}
{"conformer": "3", "shape": "C4-C5-C6-N7 0°; C6-N7-O8-C9 176°; N7-O8-C9-O10 -2°; O8-C9-C11-C12 144°; C9-C11-C12-F13 -70°", "energy_above_the_lowest_kj_per_mol": 1.28}
{"conformer": "4", "shape": "C4-C5-C6-N7 1°; C6-N7-O8-C9 -179°; N7-O8-C9-O10 -176°; O8-C9-C11-C12 171°; C9-C11-C12-F13 -74°", "energy_above_the_lowest_kj_per_mol": 3.57}

## Cc1ccc(/C=N\OC(=O)CCF)cc1

{"conformer": "1", "shape": "C4-C5-C6-N7 1°; C6-N7-O8-C9 177°; N7-O8-C9-O10 179°; O8-C9-C11-C12 -179°; C9-C11-C12-F13 179°", "energy_above_the_lowest_kj_per_mol": 0.00}
{"conformer": "2", "shape": "C4-C5-C6-N7 1°; C6-N7-O8-C9 -178°; N7-O8-C9-O10 -175°; O8-C9-C11-C12 169°; C9-C11-C12-F13 -73°", "energy_above_the_lowest_kj_per_mol": 2.94}
{"conformer": "3", "shape": "C4-C5-C6-N7 174°; C6-N7-O8-C9 -177°; N7-O8-C9-O10 1°; O8-C9-C11-C12 -179°; C9-C11-C12-F13 -179°", "energy_above_the_lowest_kj_per_mol": 5.23}
{"conformer": "4", "shape": "C4-C5-C6-N7 -18°; C6-N7-O8-C9 170°; N7-O8-C9-O10 -8°; O8-C9-C11-C12 142°; C9-C11-C12-F13 -71°", "energy_above_the_lowest_kj_per_mol": 6.18}
{"conformer": "5", "shape": "C4-C5-C6-N7 153°; C6-N7-O8-C9 168°; N7-O8-C9-O10 -7°; O8-C9-C11-C12 30°; C9-C11-C12-F13 60°", "energy_above_the_lowest_kj_per_mol": 6.29}

## OOCCF

{"conformer": "1", "shape": "H6-O1-O2-C3 129°; O1-O2-C3-C4 -70°; O2-C3-C4-F5 -63°", "energy_above_the_lowest_kj_per_mol": 0.00}
{"conformer": "2", "shape": "H6-O1-O2-C3 79°; O1-O2-C3-C4 -85°; O2-C3-C4-F5 64°", "energy_above_the_lowest_kj_per_mol": 0.85}
{"conformer": "3", "shape": "H6-O1-O2-C3 125°; O1-O2-C3-C4 68°; O2-C3-C4-F5 68°", "energy_above_the_lowest_kj_per_mol": 1.28}
{"conformer": "4", "shape": "H6-O1-O2-C3 -118°; O1-O2-C3-C4 180°; O2-C3-C4-F5 -72°", "energy_above_the_lowest_kj_per_mol": 2.44}
{"conformer": "5", "shape": "H6-O1-O2-C3 121°; O1-O2-C3-C4 68°; O2-C3-C4-F5 177°", "energy_above_the_lowest_kj_per_mol": 2.88}

## O/N=C/c1cc([C@H](NO)B(O)O)cc(CCl)c1NO

{"conformer": "1", "shape": "H20-O1-N2-C3 180°; N2-C3-C4-C5 -11°; C5-C6-C7-N8 76°; C6-C7-N8-O9 63°; C7-N8-O9-H25 127°", "energy_above_the_lowest_kj_per_mol": 0.00}
{"conformer": "2", "shape": "H20-O1-N2-C3 179°; N2-C3-C4-C5 -12°; C5-C6-C7-N8 -92°; C6-C7-N8-O9 -77°; C7-N8-O9-H25 116°; hydrogen bond O11-H···O9 1.92 Å", "energy_above_the_lowest_kj_per_mol": 10.11}
{"conformer": "3", "shape": "H20-O1-N2-C3 1°; N2-C3-C4-C5 8°; C5-C6-C7-N8 -152°; C6-C7-N8-O9 166°; C7-N8-O9-H25 130°", "energy_above_the_lowest_kj_per_mol": 18.25}
{"conformer": "4", "shape": "H20-O1-N2-C3 -179°; N2-C3-C4-C5 -174°; C5-C6-C7-N8 -99°; C6-C7-N8-O9 -80°; C7-N8-O9-H25 117°; hydrogen bond O19-H···N2 1.84 Å", "energy_above_the_lowest_kj_per_mol": 20.18}
{"conformer": "5", "shape": "H20-O1-N2-C3 -177°; N2-C3-C4-C5 -176°; C5-C6-C7-N8 48°; C6-C7-N8-O9 -179°; C7-N8-O9-H25 -54°; hydrogen bond N18-H···N2 1.92 Å", "energy_above_the_lowest_kj_per_mol": 30.29}

## O/N=C\c1cc([C@H](NO)B(O)O)cc(CCl)c1NO

{"conformer": "1", "shape": "H20-O1-N2-C3 178°; N2-C3-C4-C5 -129°; C5-C6-C7-N8 -112°; C6-C7-N8-O9 50°; C7-N8-O9-H25 127°; hydrogen bond N18-H···O1 1.99 Å", "energy_above_the_lowest_kj_per_mol": 0.00}
{"conformer": "2", "shape": "H20-O1-N2-C3 177°; N2-C3-C4-C5 38°; C5-C6-C7-N8 72°; C6-C7-N8-O9 160°; C7-N8-O9-H25 126°", "energy_above_the_lowest_kj_per_mol": 4.05}
{"conformer": "3", "shape": "H20-O1-N2-C3 172°; N2-C3-C4-C5 -126°; C5-C6-C7-N8 31°; C6-C7-N8-O9 79°; C7-N8-O9-H25 -116°; hydrogen bond O19-H···O1 2.11 Å", "energy_above_the_lowest_kj_per_mol": 4.90}
{"conformer": "4", "shape": "H20-O1-N2-C3 174°; N2-C3-C4-C5 -118°; C5-C6-C7-N8 -132°; C6-C7-N8-O9 73°; C7-N8-O9-H25 -115°; hydrogen bond O19-H···O1 2.01 Å", "energy_above_the_lowest_kj_per_mol": 8.08}
{"conformer": "5", "shape": "H20-O1-N2-C3 177°; N2-C3-C4-C5 36°; C5-C6-C7-N8 32°; C6-C7-N8-O9 78°; C7-N8-O9-H25 -117°", "energy_above_the_lowest_kj_per_mol": 19.46}